## Reaction thermochemistry, calculated (gas phase, 298.15 K, ±3 kJ/mol)

reaction	heat of reaction (kJ/mol)	ΔG (kJ/mol)
NCPS + ClCl (chlorine) → NC(Cl)PS + Cl (hydrogen chloride)	-138	-135
NCPc1ccc(N)cc1 + O[N+](=O)[O-] (nitric acid) → NCPc1ccc(N)c([N+](=O)[O-])c1 + O (water)	-134	-128
NCPc1ccc(N)cc1 + O[N+](=O)[O-] (nitric acid) → NCPc1ccc(N)cc1[N+](=O)[O-] + O (water)	-121	-114
Nc1ccc(CPC(=O)O)cc1 + ClCl (chlorine) → Nc1ccc(C(Cl)PC(=O)O)cc1 + Cl (hydrogen chloride)	-110	-108
Nc1ccc(CPC(=O)O)cc1 + O[N+](=O)[O-] (nitric acid) → Nc1ccc(CPC(=O)O)cc1[N+](=O)[O-] + O (water)	-136	-128
Nc1ccc(CPC(F)F)cc1 + C (methane) → CPC(F)F + Cc1ccc(N)cc1	14	1
Nc1ccc(CPC(F)F)cc1 + O[N+](=O)[O-] (nitric acid) → Nc1ccc(CPC(F)F)cc1[N+](=O)[O-] + O (water)	-131	-123
O=C(O)CCP + CO (methanol) → COC(=O)CCP + O (water)	-21	-14
O=C(O)CCP + ClCl (chlorine) → O=C(O)C(Cl)CP + Cl (hydrogen chloride)	-110	-106
O=C(O)CPCOC(F)(F)F + ClCl (chlorine) → O=C(O)CPC(Cl)OC(F)(F)F + Cl (hydrogen chloride)	-113	-110
O=C(O)CPCOC(F)(F)F + CN (methylamine) → CNC(=O)CPCOC(F)(F)F + O (water)	-31	-29
O=C(O)CPCOc1ccccc1 + ClCl (chlorine) → O=C(O)CPCOc1ccc(Cl)cc1 + Cl (hydrogen chloride)	-121	-119
O=C(O)CPCOc1ccccc1 + CN (methylamine) → CNC(=O)CPCOc1ccccc1 + O (water)	-29	-25
O=C(O)CP[N+](=O)[O-] + C (methane) → CC(=O)O (acetic acid) + CP[N+](=O)[O-]	0	-12
O=C(O)CP[N+](=O)[O-] + CN (methylamine) → CNC(=O)CP[N+](=O)[O-] + O (water)	-39	-36